Heats of reaction (computed, isolated molecules, 298.15 K, from a machine-learned potential, ±3 kJ/mol)

reaction: type | ΔH (kJ/mol)
- NC(C(=O)NCBr)C1CCC1 + chlorine, ClCl -> NC(C(=O)NCBr)C1(Cl)CCC1 + hydrogen chloride, Cl: chlorination of a saturated carbon | -134.6
- NC(C(=O)NCBr)C1CCC1 + hydrogen, [H][H] -> CCC(C)C(N)C(=O)NCBr: opening of the four-membered ring with hydrogen | -139.3
- NC(C(=O)NCBr)c1ccc(F)cc1 + chlorine, ClCl -> NC(C(=O)NCBr)c1ccc(F)c(Cl)c1 + hydrogen chloride, Cl: chlorination of the aromatic ring | -110.3
- NC(C(=O)NCBr)c1ccc(F)cc1 + nitric acid, O[N+](=O)[O-] -> NC(C(=O)NCBr)c1ccc(F)c([N+](=O)[O-])c1 + water, O: nitration of the aromatic ring with nitric acid | -94.8
- NC(C(=O)NCC(=O)O)C(F)(F)F + chlorine, ClCl -> NC(C(=O)NC(Cl)C(=O)O)C(F)(F)F + hydrogen chloride, Cl: chlorination of a saturated carbon | -102.7
- NC(C(=O)NCC(=O)O)C(F)(F)F + methane, C -> CC(=O)NCC(=O)O + NCC(F)(F)F: exchange of groups with methane | 2.7
- NC(C(=O)NCC(F)(F)F)C1CC1 + chlorine, ClCl -> NC(C(=O)NC(Cl)C(F)(F)F)C1CC1 + hydrogen chloride, Cl: chlorination of a saturated carbon | -110.4
- NC(C(=O)NCC(F)(F)F)C1CC1 + methane, C -> CC(=O)NCC(F)(F)F + aminomethylcyclopropane, NCC1CC1: exchange of groups with methane | 32.2